A relaxed molecule, calculated positions (Å). Atoms in no particular order

atom x y z
H1 -0.65 -1.62 -1.81
H2 0.89 -2.48 1.32
H3 1.82 -1.74 0.02
C4 1.10 1.17 -1.41
Si5 -0.31 -0.54 0.39
C6 -1.27 -1.42 -0.94
H7 -1.65 -2.38 -0.57
H8 -0.77 0.51 2.56
C9 1.19 -1.52 0.88
C10 1.24 2.53 -1.52
H11 1.50 0.35 -1.99
N12 0.29 0.97 -0.34
H13 1.80 3.11 -2.23
C14 -1.36 -0.05 1.83
N15 -0.05 2.18 0.18
N16 0.52 3.11 -0.53
H17 -2.18 0.58 1.51
H18 1.78 -0.98 1.61
H19 -1.76 -0.94 2.32
H20 -2.13 -0.82 -1.26

Bonds of each atom but hydrogen, with their lengths:
C4: C10 1.37, H11 1.08, N12 1.36
Si5: C6 1.86, C9 1.86, N12 1.78, C14 1.85
C6: H1 1.09, Si5 1.86, H7 1.10, H20 1.10
C9: H2 1.10, H3 1.09, Si5 1.86, H18 1.08
C10: C4 1.37, H13 1.07, N16 1.35
N12: C4 1.36, Si5 1.78, N15 1.36
C14: Si5 1.85, H8 1.09, H17 1.08, H19 1.09
N15: N12 1.36, N16 1.30
N16: C10 1.35, N15 1.30

Aromatic bonds: C4:C10, C4:N12, C10:N16, N12:N15, N15:N16

SMILES: C[Si](C)(C)n1ccnn1

Atoms in the order of the SMILES: C9, Si5, C6, C14, N12, C4, C10, N16, N15